Calculated positions (Å) and forces (eV/Å, ±0.009), distorted molecules. Atoms in the order of the SMILES, hydrogens last

NCCC(=O)SC[SiH3]

Energy above the relaxed shape: 6.85 eV

atom x y z Fx Fy Fz
N1 0.16 -2.68 0.04 4.33 -10.48 -15.24
C2 1.40 -2.17 -0.93 -3.92 4.44 4.59
C3 0.95 -0.76 -1.69 -15.83 -7.40 11.73
C4 0.40 0.19 -0.43 1.26 1.44 2.74
O5 0.56 0.12 0.84 -0.35 -0.62 -5.27
S6 -0.38 1.83 -1.03 1.28 -2.58 -0.10
C7 -0.45 2.63 0.59 -1.45 -0.88 -2.12
Si8 -2.04 1.98 1.21 -2.01 1.82 -0.31
H9 0.07 -2.34 0.80 -0.18 5.57 11.79
H10 0.43 -3.91 0.14 -1.32 5.04 0.00
H11 1.72 -2.65 -1.73 0.40 -3.71 -2.99
H12 2.28 -1.98 -0.32 0.10 0.32 0.34
H13 -0.05 -0.95 -2.04 0.31 -0.01 -2.03
H14 1.71 -0.47 -1.90 14.71 6.94 -6.19
H15 0.35 2.28 1.18 1.31 0.17 0.68
H16 -0.47 3.59 0.17 0.29 1.71 0.75
H17 -2.26 2.69 2.42 -0.23 0.32 1.38
H18 -3.35 2.41 0.46 1.36 -0.54 0.13
H19 -1.91 0.61 1.43 -0.07 -1.56 0.09

C=CO[C@@H](/C=C/C(=O)O)c1ccc(C#N)cc1

Energy above the relaxed shape: 7.99 eV

atom x y z Fx Fy Fz
C1 -0.63 -2.90 1.47 0.93 -5.02 -8.24
C2 -0.16 -2.97 0.12 0.26 8.48 9.59
O3 0.58 -1.92 -0.44 0.41 -1.54 -0.92
C4 0.85 -0.77 0.26 -4.75 -1.71 2.22
C5 1.70 0.08 -0.31 7.80 1.97 -7.28
C6 2.53 -0.23 -1.41 -5.58 -3.39 1.75
C7 3.32 0.64 -2.09 9.49 1.97 -5.44
O8 4.07 0.34 -3.10 -3.71 -1.06 1.31
O9 3.87 1.74 -1.57 -18.02 -9.70 13.54
C10 -0.37 0.04 0.50 -2.68 0.83 -3.87
C11 -1.39 0.33 -0.73 6.60 -3.95 3.24
C12 -2.45 1.01 -0.51 -5.17 3.28 -0.54
C13 -2.76 1.81 0.73 6.01 -4.94 -1.52
C14 -3.92 2.48 0.73 -3.96 3.60 1.22
N15 -4.84 3.21 0.82 0.84 -1.09 -0.35
C16 -1.78 1.65 1.71 1.45 -2.56 -2.97
C17 -0.50 0.71 1.62 -5.32 3.83 0.32
H18 -0.60 -2.11 2.02 0.44 4.90 3.33
H19 -1.28 -3.68 1.70 -0.55 -1.03 0.69
H20 -0.18 -3.65 -0.52 -0.71 -6.36 -5.19
H21 1.20 -0.85 1.23 0.84 -1.50 2.25
H22 2.07 1.03 -0.02 -0.80 1.24 1.62
H23 2.33 -1.20 -1.97 0.55 1.44 0.90
H24 4.41 2.15 -1.90 15.05 10.41 -10.66
H25 -1.06 -0.25 -1.58 -0.70 0.28 -0.35
H26 -3.20 1.07 -1.35 0.76 0.22 1.06
H27 -1.95 2.07 2.60 -0.38 1.76 3.40
H28 0.11 0.76 2.47 0.85 -0.36 0.88

Fc1ccc(/C=C/C=C\C=C/S)cc1

Energy above the relaxed shape: 1.28 eV

atom x y z Fx Fy Fz
F1 5.31 -2.32 0.87 0.11 -0.19 0.77
C2 4.22 -1.63 0.53 -1.19 -1.58 -0.34
C3 2.97 -1.89 1.13 1.98 0.45 -0.17
C4 1.85 -1.22 0.68 1.73 -0.27 -0.29
C5 2.01 -0.40 -0.41 -0.50 2.15 -1.68
C6 0.84 0.41 -0.91 -0.76 0.46 -0.38
C7 -0.45 0.41 -0.37 1.83 1.34 -3.73
C8 -1.52 1.16 -1.08 3.15 -1.10 1.17
C9 -2.74 1.21 -0.62 -3.47 0.83 1.60
C10 -3.35 0.62 0.60 2.81 0.17 -1.40
C11 -4.59 0.77 0.99 -1.79 -0.25 0.75
S12 -5.86 1.59 0.12 0.38 0.33 -1.02
C13 3.30 -0.23 -1.06 -5.47 1.99 -1.27
C14 4.34 -0.93 -0.64 0.71 0.09 1.27
H15 2.97 -2.58 1.94 -0.23 -0.44 0.69
H16 0.95 -1.33 1.18 -1.43 -0.21 0.56
H17 1.02 1.09 -1.87 -0.39 -1.56 2.19
H18 -0.76 -0.18 0.44 -0.04 -0.83 1.19
H19 -1.23 1.77 -1.90 0.13 0.16 -0.46
H20 -3.39 1.95 -1.08 -0.31 -0.16 -0.41
H21 -2.67 0.09 1.26 -0.22 -0.20 0.08
H22 -4.95 0.28 1.89 0.15 0.07 0.17
H23 -6.78 1.55 1.05 -0.35 -0.11 0.59
H24 3.17 0.48 -1.95 1.09 -1.13 1.05
H25 5.25 -0.83 -1.09 2.10 -0.02 -0.95